## Reaction enthalpies from bond strengths, calculated (gas phase, 298.15 K, bond dissociation enthalpies in kJ/mol, ±2 kJ/mol)

CSc1cc(N)no1 + chlorine (ClCl) → hydrogen chloride (Cl) + Nc1cc(SCCl)on1
Broken: H-C in CSc1cc(N)no1 399.6, Cl-Cl in chlorine (ClCl) 242.0
Formed: H-Cl in hydrogen chloride (Cl) 431.1, C-Cl in Nc1cc(SCCl)on1 318.8
ΔH = 641.6 - 749.9 = -108.3 kJ/mol

CC(CCF)C(C)(C)C + bromine (BrBr) → CC(CBr)C(C)(C)C + FCBr
Broken: C-C in CC(CCF)C(C)(C)C 379.6, Br-Br in bromine (BrBr) 192.5
Formed: C-Br in CC(CBr)C(C)(C)C 295.8, C-Br in FCBr 291.9
ΔH = 572.1 - 587.7 = -15.6 kJ/mol